# Acidities, computed (gas phase, 298.15 K, ±0.5 kcal/mol)

## O=C(O)CCOc1ccncn1

ion formed: atom | deprotonation enthalpy (kcal/mol)
- O=C([O-])CCOc1ccncn1: O | 338.7
- O=C(O)[CH-]COc1ccncn1: C | 354.4

## CS(=O)(=O)COC(=O)NCCl

- CS(=O)(=O)COC(=O)[N-]CCl: N | 333.2
- [CH2-]S(=O)(=O)COC(=O)NCCl: C | 358.9
- CS(=O)(=O)[CH-]OC(=O)NCCl: C | 361.1

## C#CCOC(=O)NCNC(C)=O

- C#CCOC(=O)[N-]CNC(C)=O: N | 349.6
- C#CCOC(=O)NC[N-]C(C)=O: N | 349.6
- [C-]#CCOC(=O)NCNC(C)=O: C | 357.5
- C#CCOC(=O)NCNC([CH2-])=O: C | 366.6

## COC(=O)c1nc(OC2CSSC2(N)NC(C)=O)n(C#N)n1

- COC(=O)c1nc(OC2CSSC2(N)[N-]C(C)=O)n(C#N)n1: N | 333.5
- [CH2-]C(=O)NC1(N)SSCC1Oc1nc(C(=O)OC)nn1C#N: C | 354.8